Reaction enthalpies from bond strengths (computed, gas phase, 298.15 K, bond dissociation enthalpies in kJ/mol, from a machine-learned potential, ±3 kJ/mol):

C=Cc1ccc(Cc2ccccc2)[nH]1 + Br (hydrogen bromide) -> Brc1ccc(Cc2ccccc2)[nH]1 + C=C (ethylene); broken C-C in C=Cc1ccc(Cc2ccccc2)[nH]1 524.6, Br-H in Br (hydrogen bromide) 364.7; formed C-Br in Brc1ccc(Cc2ccccc2)[nH]1 364.6, C-H in C=C (ethylene) 462.1; ΔH 889.3 - 826.7 = 62.6 kJ/mol